Conformers, calculated (isolated molecules, atoms numbered as in the SMILES, hydrogens last, ±0.004 eV)

C/C=N\C[SiH3]

conformer,shape,ΔE (eV)
1,C2-N3-C4-Si5 98°,0.000
2,C2-N3-C4-Si5 180°,0.107

C/C=N/Cc1ccc(C(F)(F)F)cc1

conformer,shape,ΔE (eV)
1,C2-N3-C4-C5 124°; N3-C4-C5-C6 -138°; C7-C8-C9-F10 -31°,0.000
2,C2-N3-C4-C5 -126°; N3-C4-C5-C6 147°; C7-C8-C9-F10 -155°,0.000

C/C=N/Cc1cccs1

conformer,shape,ΔE (eV)
1,C2-N3-C4-C5 122°; N3-C4-C5-C6 -139°,0.000
2,C2-N3-C4-C5 179°; N3-C4-C5-C6 0°,0.091

C/C=N/Cc1ccncc1

conformer,shape,ΔE (eV)
1,C2-N3-C4-C5 126°; N3-C4-C5-C6 13°,0.000
2,C2-N3-C4-C5 124°; N3-C4-C5-C6 35°,0.002